Reaction thermochemistry (calculated, isolated molecules, 298.15 K, ±0.02 eV):

| reaction | type | heat of reaction (eV) | ΔG (eV) |
| --- | --- | --- | --- |
| NC=CC1CC1 + C=CC=C → NC1CC=CCC1C1CC1 | Diels-Alder reaction with 1,3-butadiene | -1.572 | -0.923 |
| NC=CC1CC1 + ClCl → NC=CC1(Cl)CC1 + Cl | chlorination of a saturated carbon | -1.329 | -1.303 |
| NC=CC1CC1 + Br → NC(Br)CC1CC1 | addition of hydrogen bromide to the C=C bond | -0.759 | -0.302 |
| NC=CC1CC1 + Cl → NCC(Cl)C1CC1 | addition of hydrogen chloride to the C=C bond | -0.508 | -0.044 |
| NC=CC1CC1 + [H][H] → CC(C)C=CN | opening of the three-membered ring with hydrogen | -1.578 | -1.247 |
| NC=CC1CC1 + [H][H] → CCCC=CN | opening of the three-membered ring with hydrogen | -1.529 | -1.192 |
| NC=CC1CC1 + Cl → NC(Cl)CC1CC1 | addition of hydrogen chloride to the C=C bond | -0.682 | -0.208 |
| NC=CC1CC1 + Br → NCC(Br)C1CC1 | addition of hydrogen bromide to the C=C bond | -0.601 | -0.136 |
| CC(CCCO)C(N)=O + C → CC(C)C(N)=O + CCCO | exchange of groups with methane | 0.253 | 0.090 |
| CC(CCCO)C(N)=O → C=CCC(C)C(N)=O + O | loss of water | 0.468 | -0.075 |
| CC(CCCO)C(N)=O + O → CC(CCCO)C(=O)O + N | hydrolysis of the C(=O)-N bond | 0.119 | 0.147 |
| CC(CCCO)C(N)=O → CC(CCC=O)C(N)=O + [H][H] | loss of hydrogen from the alcohol | 0.764 | 0.376 |
| CC(CCCO)C(N)=O + ClCl → CC(CCC(O)Cl)C(N)=O + Cl | chlorination of a saturated carbon | -1.432 | -1.405 |
| CC(CCCO)C(N)=O + C → CC + NC(=O)CCCCO | exchange of groups with methane | 0.155 | 0.109 |
| CC(CCCO)C(N)=O + ClCl → CC(CC(Cl)CO)C(N)=O + Cl | chlorination of a saturated carbon | -1.292 | -1.302 |
| CS(=O)(=O)OC[N+](=O)[O-] + O → CS(=O)(=O)O + O=[N+]([O-])CO | hydrolysis of the sulfonate or sulfate | -0.028 | -0.111 |
| CS(=O)(=O)OC[N+](=O)[O-] + ClCl → CS(=O)(=O)OC(Cl)[N+](=O)[O-] + Cl | chlorination of a saturated carbon | -0.964 | -0.936 |
| CS(=O)(=O)OC[N+](=O)[O-] + ClCl → O=[N+]([O-])COS(=O)(=O)CCl + Cl | chlorination of a saturated carbon | -0.878 | -0.850 |
| CS(=O)(=O)OC[N+](=O)[O-] + N → NC[N+](=O)[O-] + CS(=O)(=O)O | exchange of methylsulfonyloxy for amino | -0.194 | -0.281 |
| CS(=O)(=O)OC[N+](=O)[O-] + 3 [H][H] → CS(=O)(=O)OCN + 2 O | reduction of the nitro group with hydrogen | -4.852 | -4.745 |
| C=C([SiH3])C=CF + Br → C=C([SiH3])CC(F)Br | addition of hydrogen bromide to the C=C bond | -0.573 | -0.120 |
| C=C([SiH3])C=CF + C=C → FC1C=C([SiH3])CCC1 | Diels-Alder reaction with ethylene | -1.864 | -1.280 |
| C=C([SiH3])C=CF + Br → C=C([SiH3])C(Br)CF | addition of hydrogen bromide to the C=C bond | -0.512 | -0.063 |
| C=C([SiH3])C=CF + [H][H] → C=C([SiH3])CCF | hydrogenation of the C=C bond | -1.089 | -0.752 |
| C=C([SiH3])C=CF + O → OCC([SiH3])C=CF | addition of water to the C=C bond | -0.186 | 0.306 |
| C=C([SiH3])C=CF + C=CC=C → C=C([SiH3])C1CC=CCC1F | Diels-Alder reaction with 1,3-butadiene | -1.702 | -1.056 |
| C=C([SiH3])C=CF + Cl → C=C([SiH3])C(Cl)CF | addition of hydrogen chloride to the C=C bond | -0.424 | 0.023 |
| C=C([SiH3])C=CF + Cl → FC=CC([SiH3])CCl | addition of hydrogen chloride to the C=C bond | -0.451 | -0.012 |
| COC(=O)CN=[N+]=[N-] + O → CO + [N-]=[N+]=NCC(=O)O | hydrolysis of the C(=O)-O bond | 0.228 | 0.177 |
| COC(=O)CN=[N+]=[N-] + C → CCN=[N+]=[N-] + COC=O | exchange of groups with methane | 0.265 | 0.173 |
| COC(=O)CN=[N+]=[N-] + C → CN=[N+]=[N-] + COC(C)=O | exchange of groups with methane | 0.051 | -0.075 |
| COC(=O)CN=[N+]=[N-] + ClCl → COC(=O)C(Cl)N=[N+]=[N-] + Cl | chlorination of a saturated carbon | -1.179 | -1.149 |
| COC(=O)CN=[N+]=[N-] + C#C → COC(=O)Cn1ccnn1 | addition of acetylene to the azide | -2.830 | -2.286 |
| COC(=O)CN=[N+]=[N-] + [H][H] → COC(=O)CN + N#N | reduction of the azide with hydrogen | -3.433 | -3.531 |
| COC(=O)CN=[N+]=[N-] + ClCl → [N-]=[N+]=NCC(=O)OCCl + Cl | chlorination of a saturated carbon | -1.161 | -1.132 |